**Calculated interaction energies (isolated molecules, molecules kept rigid in the shapes that they have in contact, zero with the same shapes far apart, machine-learned potential, ±0.1 kcal/mol)**

**O=CCC(O)O and Cc1ccccc1, C···C**

distance (Å),interaction energy (kcal/mol)
2.91,-3.0
3.11,-5.5
3.31,-6.0
3.51,-5.7
3.71,-5.0
4.01,-3.9
4.31,-2.9
4.81,-1.8
5.31,-1.1
6.31,-0.5
7.31,-0.3
9.31,-0.1

**[SH-] and NC=O, S···H**

distance (Å),interaction energy (kcal/mol)
1.78,-17.0
1.98,-22.0
2.18,-23.2
2.38,-22.5
2.58,-21.0
2.88,-18.3
3.18,-15.6
3.68,-12.1
4.18,-9.5
5.18,-6.2
6.18,-4.3
8.18,-2.5

**CCCCBr and C=C, Br···C**

distance (Å),interaction energy (kcal/mol)
3.67,-1.5
3.87,-2.5
4.07,-2.7
4.27,-2.6
4.47,-2.3
4.77,-1.8
5.07,-1.4
5.57,-0.9
6.07,-0.5
7.07,-0.2
8.07,-0.1
10.07,0.0

**CN(C)/C=C/[SiH3] and CC(N)=O, C···H**

distance (Å),interaction energy (kcal/mol)
1.93,-4.7
2.13,-7.6
2.33,-8.3
2.53,-7.9
2.73,-7.1
3.03,-5.6
3.33,-4.4
3.83,-2.9
4.33,-1.9
5.33,-1.0
6.33,-0.6
8.33,-0.2